Bonds broken and formed, calculated (gas phase, 298.15 K, bond dissociation enthalpies in kJ/mol, ±3 kJ/mol):

O=C(O)C(CS(=O)(=O)c1cnn(C(=O)O)c1C(F)S)c1nnsn1 + hydrogen chloride, Cl -> O=C(O)C(CS(=O)(=O)c1c(Cl)nn(C(=O)O)c1C(F)S)c1nnsn1 + hydrogen, [H][H]
Broken: C-H in O=C(O)C(CS(=O)(=O)c1cnn(C(=O)O)c1C(F)S)c1nnsn1 504.3, Cl-H in hydrogen chloride, Cl 431.1
Formed: C-Cl in O=C(O)C(CS(=O)(=O)c1c(Cl)nn(C(=O)O)c1C(F)S)c1nnsn1 404.3, H-H in hydrogen, [H][H] 435.4
ΔH = 935.4 - 839.7 = 95.7 kJ/mol